Relaxed molecules: calculated positions (Å); atoms in the order of the SMILES, hydrogens last

CN(/C=C\[SiH3])CC(C)(C)C:

atom,x (Å),y (Å),z (Å)
C1,-1.179,-1.462,0.546
N2,-0.478,-0.232,0.830
C3,-1.169,0.915,1.075
C4,-2.494,1.172,0.933
Si5,-3.901,0.251,0.180
C6,0.967,-0.231,0.904
C7,1.716,0.035,-0.413
C8,1.367,-1.023,-1.454
C9,3.210,-0.024,-0.104
C10,1.356,1.417,-0.950
H11,-1.539,-1.523,-0.483
H12,-0.510,-2.302,0.721
H13,-2.033,-1.556,1.218
H14,-0.527,1.706,1.450
H15,-2.762,2.167,1.272
H16,-4.398,-0.890,0.984
H17,-3.598,-0.283,-1.167
H18,-5.018,1.208,0.043
H19,1.268,0.532,1.629
H20,1.290,-1.197,1.302
H21,1.950,-0.863,-2.362
H22,0.313,-0.978,-1.724
H23,1.587,-2.028,-1.086
H24,3.493,-1.004,0.283
H25,3.487,0.727,0.638
H26,3.794,0.163,-1.005
H27,1.902,1.618,-1.873
H28,0.290,1.494,-1.161
H29,1.616,2.196,-0.230

OCCOO:

atom,x (Å),y (Å),z (Å)
O1,0.365,0.067,-1.875
C2,0.043,-0.761,-0.776
C3,-0.769,-0.009,0.253
O4,-0.076,1.145,0.713
O5,1.075,0.657,1.460
H6,0.793,0.849,-1.516
H7,-0.546,-1.590,-1.164
H8,0.942,-1.167,-0.309
H9,-1.040,-0.645,1.098
H10,-1.666,0.410,-0.204
H11,0.879,1.042,2.321

CC(=O)Nc1cc(S(C)(=O)=O)no1:

atom,x (Å),y (Å),z (Å)
C1,2.647,1.257,3.260
C2,2.058,0.534,2.080
O3,2.640,-0.309,1.439
N4,0.774,0.936,1.753
C5,0.087,0.464,0.662
C6,0.361,-0.432,-0.321
C7,-0.829,-0.382,-1.088
S8,-1.146,-1.295,-2.569
C9,-2.849,-0.983,-2.871
O10,-0.371,-0.693,-3.610
O11,-0.968,-2.677,-2.249
N12,-1.727,0.446,-0.626
O13,-1.136,0.999,0.516
H14,3.032,2.220,2.926
H15,1.909,1.433,4.040
H16,3.469,0.670,3.653
H17,0.313,1.637,2.307
H18,1.244,-1.020,-0.465
H19,-3.437,-1.390,-2.055
H20,-3.003,0.086,-2.977
H21,-3.065,-1.502,-3.803

N#C[C@@H]1CC[C@H]1C1CC1:

atom,x (Å),y (Å),z (Å)
N1,-1.938,-0.593,-2.886
C2,-1.028,-0.207,-2.284
C3,0.114,0.228,-1.498
C4,1.490,-0.440,-1.745
C5,1.733,-0.370,-0.223
C6,0.205,-0.250,-0.022
C7,-0.343,0.636,1.046
C8,-1.787,0.502,1.442
C9,-0.704,0.049,2.380
H10,0.196,1.314,-1.543
H11,1.360,-1.465,-2.083
H12,2.177,0.079,-2.406
H13,2.242,-1.205,0.251
H14,2.229,0.559,0.058
H15,-0.239,-1.246,0.052
H16,0.067,1.639,1.059
H17,-2.368,-0.257,0.940
H18,-2.329,1.401,1.691
H19,-0.516,0.640,3.264
H20,-0.565,-1.015,2.507

O=C[C@@H]1NC(=O)[C@@H]1CCO:

atom,x (Å),y (Å),z (Å)
O1,1.826,1.459,-2.022
C2,1.453,0.322,-1.878
C3,0.006,-0.063,-1.732
N4,-0.918,1.055,-1.640
C5,-1.260,0.824,-0.338
O6,-1.941,1.432,0.449
C7,-0.441,-0.478,-0.290
C8,0.606,-0.609,0.803
C9,-0.012,-0.728,2.194
O10,-0.479,0.497,2.705
H11,2.167,-0.520,-1.863
H12,-0.243,-0.793,-2.506
H13,-0.938,1.914,-2.166
H14,-1.093,-1.351,-0.302
H15,1.203,-1.504,0.608
H16,1.281,0.250,0.799
H17,0.750,-1.073,2.890
H18,-0.807,-1.483,2.176
H19,-1.158,0.847,2.114

NCC=C=Cc1ccncc1:

atom,x (Å),y (Å),z (Å)
N1,1.740,2.299,1.490
C2,1.348,1.490,2.627
C3,0.916,0.068,2.336
C4,0.893,-0.457,1.141
C5,0.859,-0.952,-0.076
C6,-0.309,-0.874,-0.965
C7,-1.502,-0.255,-0.589
C8,-2.557,-0.222,-1.488
N9,-2.514,-0.751,-2.716
C10,-1.370,-1.341,-3.068
C11,-0.256,-1.427,-2.242
H12,0.981,2.352,0.822
H13,2.512,1.862,1.003
H14,2.180,1.459,3.333
H15,0.531,1.996,3.146
H16,0.611,-0.540,3.183
H17,1.734,-1.460,-0.465
H18,-1.605,0.189,0.391
H19,-3.489,0.253,-1.211
H20,-1.341,-1.768,-4.063
H21,0.641,-1.922,-2.591

CN(C)[C@@H]1C[C@@H]1[Si](C)(C)C:

atom,x (Å),y (Å),z (Å)
C1,0.678,-0.162,-2.967
N2,0.120,-0.516,-1.672
C3,-0.391,-1.876,-1.708
C4,-0.929,0.392,-1.297
C5,-0.565,1.770,-0.871
C6,-1.084,0.767,0.154
Si7,0.061,0.222,1.524
C8,-0.004,-1.621,1.837
C9,-0.532,1.104,3.066
C10,1.827,0.717,1.177
H11,1.080,0.848,-2.931
H12,1.485,-0.850,-3.213
H13,-0.073,-0.208,-3.770
H14,-0.857,-2.119,-0.756
H15,0.426,-2.573,-1.887
H16,-1.141,-2.010,-2.504
H17,-1.852,0.297,-1.871
H18,-1.207,2.583,-1.173
H19,0.489,2.005,-0.829
H20,-2.111,0.935,0.460
H21,-1.030,-1.989,1.890
H22,0.480,-1.854,2.788
H23,0.516,-2.174,1.055
H24,-0.536,2.185,2.923
H25,0.111,0.880,3.918
H26,-1.548,0.799,3.328
H27,2.168,0.284,0.236
H28,2.481,0.361,1.975
H29,1.939,1.800,1.118

O/N=C/CCCl:

atom,x (Å),y (Å),z (Å)
O1,-0.679,-2.166,-1.621
N2,-0.356,-1.295,-0.572
C3,-0.170,-0.115,-1.009
C4,0.189,0.985,-0.063
C5,0.308,0.516,1.370
Cl6,0.758,1.887,2.422
H7,-0.796,-3.004,-1.169
H8,-0.271,0.101,-2.070
H9,1.132,1.435,-0.381
H10,-0.561,1.775,-0.131
H11,-0.631,0.120,1.743
H12,1.077,-0.241,1.482